Binding of pairs of molecules, computed (gas phase, best geometry found, against the relaxed molecules far apart, from a machine-learned potential, ±0.4 kJ/mol)

| pair | energy gained on contact (kJ/mol) |
| --- | --- |
| CO[C@@](C)(O)Cl with O=c1cc[nH]c(=O)[nH]1 | 41 |
| C=CC(=O)CBr with OC=O | 37 |
| CC(=N)S with OC=O | 57 |
| CCCC=S with OC=O | 37 |
| N#CCC(N)=O with CC | 10 |
| c1cn[nH]c1 with Oc1ccccc1 | 42 |
| C[S@@](=O)C=S with Nc1ccccc1 | 41 |
| c1cc[nH+]cc1 with CC(=O)O | 80 |